Computed electron affinities of radicals (gas phase, 298.15 K, ±0.02 eV)

radical: anion | electron affinity (eV)
COC(=O)[CH]C(=O)N(C)CCc1ccccc1: COC(=O)[CH-]C(=O)N(C)CCc1ccccc1 | 2.597
[O]CC1CCCC1Cl: [O-]CC1CCCC1Cl | 2.243